**Isomers (calculated, isolated molecules, 298.15 K)**

C12H18F2N4O2S (±1.3 kJ/mol)

isomer: ΔH relative to the lowest isomer listed (kJ/mol)
- C[C@]1(COC(F)F)N[C@H]2CC[C@@H](COc3ncn[nH]3)[C@@H]2S1: 35
- C[C@]1(COC(F)F)N[C@H]2CC[C@@H](COc3ncn[nH]3)[C@H]2S1: 0
- C[C@]1(COC(F)F)N[C@@H]2CC[C@H](COc3ncn[nH]3)[C@H]2S1: 34
- C[C@]1(COC(F)F)N[C@@H]2CC[C@H](COc3ncn[nH]3)[C@@H]2S1: 12

C5H7Br2NO (±0.8 kJ/mol)

- CC(=O)N[C@]1(Br)C[C@H]1Br: 7
- CC(=O)N[C@]1(Br)C[C@@H]1Br: 0

C7H6N2O (±0.8 kJ/mol)

- N#CC/C=C\[C@H](C#N)C=O: 11
- N#CC/C=C/[C@H](C#N)C=O: 0

C11H21NO (±1 kJ/mol)

- CO/C(CC(C)(C)C)=N\CC1CC1: 21
- CO/C(CC(C)(C)C)=N/CC1CC1: 0

C9H18S (±1.9 kJ/mol)

- CSC1(C)CCCCCC1: 23
- CC(C)(C)C1CCSCC1: 0

C19H29NS (±1.3 kJ/mol)

- c1ccc(NC[C@H]2CCCCC[C@@H]3SCCCC[C@H]23)cc1: 5
- c1ccc(NC[C@H]2CCCCC[C@H]3SCCCC[C@@H]23)cc1: 5
- c1ccc(NC[C@H]2CCCCC[C@@H]3SCCCC[C@@H]23)cc1: 0
- c1ccc(NC[C@H]2CCCCC[C@H]3SCCCC[C@H]23)cc1: 8

C16H21N3 (±3 kJ/mol)

- CN(C)c1cccc2nc(CC3CCCC3)ncc12: 0
- C=C[C@H]1CC[C@H]2CN(/C=N/c3ccccn3)CC[C@@H]21: 51

C15H13N5O2 (±1.3 kJ/mol)

- Cc1nnc(C/C=N\c2ccc3cccc([N+](=O)[O-])c3c2)[nH]1: 0
- Cc1nnc(C/C=N/c2ccc3cccc([N+](=O)[O-])c3c2)[nH]1: 1